**Calculated reaction energies (gas phase, 298.15 K, ±0.6 kcal/mol)**

reaction	type	ΔH (kcal/mol)	Gibbs energy of reaction (kcal/mol)
NNC1CCOC1 + ClCl (chlorine) -> NNC1CCOC1Cl + Cl (hydrogen chloride)	chlorination of a saturated carbon	-34.4	-34.0
NNC1CCOC1 + ClCl (chlorine) -> NNC1(Cl)CCOC1 + Cl (hydrogen chloride)	chlorination of a saturated carbon	-35.7	-35.1
NNC1CCOCC1 + ClCl (chlorine) -> NNC1CCOCC1Cl + Cl (hydrogen chloride)	chlorination of a saturated carbon	-32.5	-31.8
NNC1CCOCC1 + ClCl (chlorine) -> NNC1(Cl)CCOCC1 + Cl (hydrogen chloride)	chlorination of a saturated carbon	-38.5	-37.2
NNC1CCSC1NO + ClCl (chlorine) -> NNC1C(Cl)CSC1NO + Cl (hydrogen chloride)	chlorination of a saturated carbon	-30.6	-29.9
NNC1CCSC1NO + ClCl (chlorine) -> NNC1(Cl)CCSC1NO + Cl (hydrogen chloride)	chlorination of a saturated carbon	-35.1	-33.8
NNC1CCSC1NO + OO (hydrogen peroxide) -> NNC1CCS(=O)C1NO + O (water)	oxidation of the sulfur atom with hydrogen peroxide	-52.1	-50.1
NNC1CCSCC1 + OO (hydrogen peroxide) -> NNC1CCS(=O)CC1 + O (water)	oxidation of the sulfur atom with hydrogen peroxide	-52.2	-50.8
NNC1CCSCC1 + ClCl (chlorine) -> NNC1(Cl)CCSCC1 + Cl (hydrogen chloride)	chlorination of a saturated carbon	-38.0	-36.8
NNC1CCSCC1 + ClCl (chlorine) -> NNC1CCSC(Cl)C1 + Cl (hydrogen chloride)	chlorination of a saturated carbon	-30.0	-29.3
NNC1CCSCO1 + ClCl (chlorine) -> NNC1OCSCC1Cl + Cl (hydrogen chloride)	chlorination of a saturated carbon	-28.8	-28.2
NNC1CCSCO1 + OO (hydrogen peroxide) -> NNC1CCS(=O)CO1 + O (water)	oxidation of the sulfur atom with hydrogen peroxide	-50.0	-48.6
NNC1CNCSC1 + ClCl (chlorine) -> NNC1(Cl)CNCSC1 + Cl (hydrogen chloride)	chlorination of a saturated carbon	-32.0	-30.8
NNC1CNCSC1 + ClCl (chlorine) -> NNC1CNC(Cl)SC1 + Cl (hydrogen chloride)	chlorination of a saturated carbon	-33.0	-32.3
NNC1CNCSC1 + OO (hydrogen peroxide) -> NNC1CNCS(=O)C1 + O (water)	oxidation of the sulfur atom with hydrogen peroxide	-52.5	-51.1
NNC1COC(CO)C1 + ClCl (chlorine) -> NNC1(Cl)COC(CO)C1 + Cl (hydrogen chloride)	chlorination of a saturated carbon	-35.4	-34.8
NNC1COC(CO)C1 -> NNC1COC(C=O)C1 + [H][H] (hydrogen)	loss of hydrogen from the alcohol	19.9	10.5
NNC1COC(CO)C1 + C (methane) -> CC1CC(NN)CO1 + CO (methanol)	exchange of groups with methane	8.2	5.1
NNC1COC(CO)C1 -> C=C1CC(NN)CO1 + O (water)	loss of water	5.9	-6.1